Calculated conformers (gas phase, atoms numbered as in the SMILES, hydrogens last, ±0.004 eV)

**Fc1cccc2c1C[C@@H]1[C@@H](CCC[C@H]1S)C2**

| conformer | shape | energy above the lowest (eV) |
| --- | --- | --- |
| 1 | C13-C14-S15-H31 60°; C8 on C9 equatorial; C16 on C10 axial; S15 on C14 equatorial | 0.000 |
| 2 | C13-C14-S15-H31 -177°; C8 on C9 axial; C16 on C10 equatorial; S15 on C14 axial | 0.014 |
| 3 | C13-C14-S15-H31 -61°; C8 on C9 axial; C16 on C10 equatorial; S15 on C14 axial | 0.016 |
| 4 | C13-C14-S15-H31 56° | 0.204 |
| 5 | C13-C14-S15-H31 -174° | 0.204 |

**Fc1cccc2c1C[C@@H]1[C@H](CCC[C@@H]1S)C2**

| conformer | shape | energy above the lowest (eV) |
| --- | --- | --- |
| 1 | C13-C14-S15-H31 156°; C8 on C9 equatorial; C16 on C10 equatorial; S15 on C14 axial | 0.000 |
| 2 | C13-C14-S15-H31 48°; C8 on C9 equatorial; C16 on C10 equatorial; S15 on C14 axial | 0.020 |
| 3 | C13-C14-S15-H31 170° | 0.233 |
| 4 | C13-C14-S15-H31 63° | 0.255 |

**Fc1cccc2c1C[C@@H]1[C@H](CCC[C@H]1S)C2**

| conformer | shape | energy above the lowest (eV) |
| --- | --- | --- |
| 1 | C13-C14-S15-H31 62°; C8 on C9 equatorial; C16 on C10 equatorial; S15 on C14 equatorial | 0.000 |
| 2 | C13-C14-S15-H31 -49°; C8 on C9 equatorial; C16 on C10 equatorial; S15 on C14 equatorial | 0.012 |
| 3 | C13-C14-S15-H31 -169° | 0.258 |
| 4 | C13-C14-S15-H31 -57° | 0.265 |
| 5 | C13-C14-S15-H31 60° | 0.279 |